Proton affinities, calculated (gas phase, 298.15 K, ±0.5 kcal/mol):

**NC(=O)C(N)C(=O)NCO**

ion formed: atom | proton affinity (kcal/mol)
- NC(=O)C([NH3+])C(=O)NCO: N | 217.0
- NC(=O)C(N)C(=[OH+])NCO: O | 213.9
- NC(=[OH+])C(N)C(=O)NCO: O | 213.7

**NC(=O)C(N)C(=O)NC[N+](=O)[O-]**

- NC(=O)C([NH3+])C(=O)NC[N+](=O)[O-]: N | 213.0
- NC(=[OH+])C(N)C(=O)NC[N+](=O)[O-]: O | 207.9
- NC(=O)C(N)C(=[OH+])NC[N+](=O)[O-]: O | 205.5

**NC(=O)C(N)C(=O)NCc1ccccc1**

- NC(=[OH+])C(N)C(=O)NCc1ccccc1: O | 219.4
- NC(=O)C([NH3+])C(=O)NCc1ccccc1: N | 219.1
- NC(=O)C(N)C(=[OH+])NCc1ccccc1: O | 218.4

**NC(=O)CNC(=O)C(N)Br**

- NC(=[OH+])CNC(=O)C(N)Br: O | 215.6
- NC(=O)CNC(=O)C([NH3+])Br: N | 215.3
- NC(=O)CNC(=[OH+])C(N)Br: O | 215.2